Distorted molecules, computed forces (eV/Å, ±0.009) and positions (Å). Atoms in the order of the SMILES, hydrogens last

## C=C[C@H](CCO)N/C=C/[C@H]1CO1

Energy above the relaxed shape: 0.787 eV

atom Fx Fy Fz x y z
C1 -0.002 -0.001 -0.003 -0.702 1.367 2.925
C2 0.006 -0.005 0.015 -1.256 0.846 1.833
C3 0.022 0.020 -0.001 -0.793 1.137 0.437
C4 -0.032 -0.100 -0.094 -1.879 1.890 -0.328
C5 1.127 1.516 1.145 -1.471 2.359 -1.716
O6 -5.642 -3.440 -2.007 -1.138 1.373 -2.620
N7 -0.034 -0.036 0.007 -0.480 -0.109 -0.256
C8 0.000 -0.012 0.009 0.558 -0.879 0.243
C9 0.014 -0.008 0.010 1.375 -1.655 -0.482
C10 -0.002 -0.010 -0.016 2.373 -2.522 0.156
C11 -0.012 0.041 -0.012 2.914 -3.709 -0.509
O12 -0.011 -0.013 -0.006 3.698 -2.518 -0.413
H13 0.007 0.004 0.003 0.154 2.027 2.855
H14 -0.005 -0.003 -0.003 -1.084 1.152 3.912
H15 -0.008 -0.001 -0.002 -2.102 0.172 1.913
H16 -0.017 -0.010 -0.008 0.090 1.792 0.498
H17 -0.023 -0.038 0.012 -2.772 1.260 -0.398
H18 -0.022 0.020 -0.021 -2.152 2.770 0.257
H19 -0.087 -0.119 -0.172 -2.199 3.082 -2.091
H20 -0.074 0.717 0.590 -0.503 2.855 -1.674
H21 4.731 1.481 0.489 -2.176 0.917 -2.823
H22 0.045 0.011 0.044 -0.460 0.009 -1.260
H23 0.002 0.003 -0.001 0.648 -0.863 1.324
H24 -0.002 -0.004 -0.007 1.317 -1.669 -1.564
H25 -0.002 0.002 -0.001 2.373 -2.516 1.241
H26 0.009 0.005 0.019 2.570 -3.949 -1.509
H27 0.010 -0.017 0.008 3.270 -4.543 0.083

## C=C(C)[C@H]1C(=O)NC(=O)[C@H]1OC(F)(F)F

Energy above the relaxed shape: 0.562 eV

atom Fx Fy Fz x y z
C1 -0.319 3.050 3.004 2.225 0.708 0.866
C2 0.067 -0.686 -1.130 0.960 0.324 0.952
C3 0.152 -2.232 -1.066 -0.073 0.875 1.888
C4 -0.543 -0.458 1.379 0.546 -0.785 -0.005
C5 0.405 -0.623 0.331 -0.083 -1.948 0.807
O6 -1.119 1.408 -1.219 0.470 -2.757 1.539
N7 1.852 -2.664 2.714 -1.476 -1.887 0.539
C8 -3.346 2.187 -1.933 -1.827 -0.949 -0.310
O9 1.744 -0.391 0.295 -2.984 -0.613 -0.572
C10 -0.130 0.099 -0.973 -0.569 -0.405 -0.951
O11 0.050 -0.421 0.201 -0.707 0.988 -1.193
C12 0.041 1.968 0.937 -0.108 1.416 -2.316
F13 0.015 -0.238 0.111 -0.200 2.751 -2.312
F14 0.577 -0.471 0.145 1.177 1.114 -2.389
F15 -0.728 -0.886 -1.282 -0.674 0.994 -3.400
H16 -0.270 -1.436 -1.267 2.529 1.559 1.585
H17 0.768 -0.785 -0.992 2.966 0.385 0.208
H18 0.746 1.651 1.288 0.333 1.627 2.462
H19 -0.152 -0.002 0.414 -0.392 0.050 2.517
H20 -0.628 0.439 -0.452 -0.936 1.211 1.362
H21 0.848 -0.152 -0.439 1.392 -1.183 -0.505
H22 -0.024 0.535 -0.543 -2.086 -2.503 1.081
H23 -0.009 0.108 0.479 -0.470 -0.925 -1.924

## COC(=O)C(=C=O)CN(C)C

Energy above the relaxed shape: 0.242 eV

atom Fx Fy Fz x y z
C1 0.449 -0.052 1.926 3.018 2.034 0.044
O2 -0.116 0.205 -0.509 1.680 1.805 -0.354
C3 1.327 -0.282 1.402 0.940 1.045 0.469
O4 -0.236 0.366 -0.828 1.367 0.570 1.511
C5 -0.435 0.117 -1.247 -0.396 0.879 0.003
C6 -0.002 -0.643 1.166 -0.733 1.489 -1.141
O7 -0.116 0.388 -0.712 -1.119 2.003 -2.088
C8 -1.638 -0.065 0.461 -1.351 0.011 0.753
N9 2.076 -0.567 0.530 -1.530 -1.382 0.391
C10 -1.274 0.189 -1.329 -2.032 -1.547 -0.925
C11 -0.363 1.434 0.475 -0.234 -2.113 0.532
H12 -0.044 -0.528 -0.981 3.038 2.537 1.053
H13 0.006 -0.036 -0.382 3.473 2.698 -0.670
H14 -0.202 0.540 -0.227 3.559 1.076 0.152
H15 0.089 0.265 -0.094 -2.362 0.426 0.712
H16 0.245 -0.079 0.193 -1.062 0.064 1.794
H17 0.242 0.082 0.108 -1.385 -1.161 -1.729
H18 -0.095 0.343 0.257 -2.185 -2.610 -1.162
H19 0.626 -0.581 0.163 -3.003 -0.998 -1.039
H20 -0.084 -0.220 -0.339 0.138 -1.942 1.551
H21 -0.147 0.205 -0.023 0.542 -1.771 -0.168
H22 -0.310 -1.079 -0.009 -0.379 -3.142 0.338